Computed vibrations (gas phase, harmonic):

OC(O)(CCl)c1ccc(C(F)(F)F)cc1, C9H8ClF3O2:

Harmonic vibrations (cm^-1): 7, 41, 48, 94, 124, 154, 213, 226, 249, 281, 340, 356, 404, 408, 414, 442, 464, 498, 526, 574, 587, 615, 642, 672, 742, 762, 793, 805, 864, 870, 908, 965, 988, 1002, 1038, 1091, 1100, 1112, 1132, 1180, 1201, 1208, 1220, 1259, 1298, 1335, 1339, 1358, 1368, 1418, 1442, 1472, 1557, 1630, 1669, 3107, 3178, 3199, 3208, 3213, 3225, 3763, 3815
Zero-point energy: 426 kJ/mol
Entropy at 298.15 K (vibrations below 60 cm^-1 counted as 60): 491.6 J/(mol K)
Rotational constants (GHz): 1.574, 0.204, 0.201

C#CCCC(=N)OCC, C7H11NO:

Harmonic vibrations (cm^-1): 24, 64, 92, 127, 149, 215, 254, 280, 336, 382, 443, 525, 583, 646, 654, 675, 814, 843, 863, 867, 896, 991, 1018, 1057, 1085, 1133, 1149, 1189, 1205, 1250, 1302, 1353, 1363, 1385, 1419, 1451, 1479, 1485, 1495, 1507, 1528, 1710, 2178, 3050, 3058, 3064, 3064, 3106, 3106, 3123, 3130, 3138, 3465, 3528
Zero-point energy: 444 kJ/mol
Entropy at 298.15 K (vibrations below 60 cm^-1 counted as 60): 418.4 J/(mol K)
Rotational constants (GHz): 2.378, 0.954, 0.881

CC(=O)CSSCCC(=O)O, C6H10O3S2:

Harmonic vibrations (cm^-1): 43, 73, 82, 104, 123, 136, 146, 169, 194, 227, 281, 365, 385, 479, 508, 524, 567, 580, 651, 690, 707, 815, 821, 829, 870, 935, 972, 1004, 1041, 1054, 1153, 1156, 1221, 1226, 1250, 1284, 1311, 1389, 1403, 1413, 1451, 1462, 1473, 1484, 1487, 1748, 1830, 3041, 3058, 3066, 3070, 3110, 3124, 3134, 3150, 3168, 3554
Zero-point energy: 422 kJ/mol
Entropy at 298.15 K (vibrations below 60 cm^-1 counted as 60): 472.9 J/(mol K)
Rotational constants (GHz): 1.073, 0.677, 0.477

OCC1=NOCC1, C4H7NO2:

Harmonic vibrations (cm^-1): 90, 137, 214, 232, 296, 434, 478, 665, 741, 863, 904, 957, 970, 991, 1024, 1092, 1106, 1201, 1212, 1260, 1276, 1311, 1370, 1376, 1477, 1488, 1515, 1523, 1684, 3009, 3034, 3048, 3055, 3119, 3143, 3783
Zero-point energy: 300 kJ/mol
Entropy at 298.15 K (vibrations below 60 cm^-1 counted as 60): 343.4 J/(mol K)
Rotational constants (GHz): 6.632, 1.894, 1.524

CC(=O)c1ccc(CCl)o1, C7H7ClO2:

Harmonic vibrations (cm^-1): 45, 64, 105, 124, 151, 178, 308, 345, 381, 491, 541, 625, 641, 668, 737, 750, 824, 893, 905, 948, 981, 1000, 1035, 1046, 1126, 1174, 1240, 1277, 1300, 1318, 1397, 1413, 1472, 1478, 1481, 1572, 1638, 1746, 3052, 3106, 3124, 3172, 3173, 3262, 3279
Zero-point energy: 332 kJ/mol
Entropy at 298.15 K (vibrations below 60 cm^-1 counted as 60): 416.2 J/(mol K)
Rotational constants (GHz): 2.384, 0.615, 0.520